Computed conformers of C=C(C=O)[C@]12[C@H](C(F)(F)F)CN[C@@]1(Cl)[C@]2(C)N(C)CC (isolated molecules, atoms numbered as in the SMILES, hydrogens last, machine-learned potential, ±0.004 eV)

conformer: shape | relative energy (eV)
- 1: C1-C2-C3-O4 177°; C1-C2-C5-C6 121°; C5-C6-C7-F8 -173°; C13-C15-N17-C18 -153°; C15-N17-C19-C20 -156° | 0.000
- 2: C1-C2-C3-O4 -176°; C1-C2-C5-C6 111°; C5-C6-C7-F8 -54°; C13-C15-N17-C18 81°; C15-N17-C19-C20 150° | 0.036
- 3: C1-C2-C3-O4 -173°; C1-C2-C5-C6 106°; C5-C6-C7-F8 66°; C13-C15-N17-C18 78°; C15-N17-C19-C20 150° | 0.043
- 4: C1-C2-C3-O4 -175°; C1-C2-C5-C6 107°; C5-C6-C7-F8 -174°; C13-C15-N17-C18 -158°; C15-N17-C19-C20 -155° | 0.050
- 5: C1-C2-C3-O4 -180°; C1-C2-C5-C6 115°; C5-C6-C7-F8 -173°; C13-C15-N17-C18 86°; C15-N17-C19-C20 -52° | 0.168